Calculated positions (Å), a relaxed molecule. Atoms in the order of the SMILES, hydrogens last

C=C(C)[C@@H]1C=C[C@H](OC)C=C1

| atom | x (Å) | y (Å) | z (Å) |
| --- | --- | --- | --- |
| C1 | -2.720 | 0.959 | 1.641 |
| C2 | -1.533 | 0.583 | 1.162 |
| C3 | -0.317 | 0.467 | 2.031 |
| C4 | -1.353 | 0.255 | -0.309 |
| C5 | -0.941 | -1.179 | -0.494 |
| C6 | 0.137 | -1.561 | -1.177 |
| C7 | 1.074 | -0.610 | -1.858 |
| O8 | 2.435 | -0.854 | -1.491 |
| C9 | 2.700 | -0.656 | -0.117 |
| C10 | 0.692 | 0.822 | -1.640 |
| C11 | -0.386 | 1.205 | -0.956 |
| H12 | -2.854 | 1.195 | 2.688 |
| H13 | -3.587 | 1.037 | 0.997 |
| H14 | 0.473 | 1.132 | 1.679 |
| H15 | 0.085 | -0.547 | 1.999 |
| H16 | -0.549 | 0.719 | 3.063 |
| H17 | -2.333 | 0.390 | -0.779 |
| H18 | -1.579 | -1.922 | -0.033 |
| H19 | 0.378 | -2.613 | -1.273 |
| H20 | 1.075 | -0.818 | -2.931 |
| H21 | 3.757 | -0.862 | 0.024 |
| H22 | 2.114 | -1.335 | 0.509 |
| H23 | 2.488 | 0.370 | 0.191 |
| H24 | 1.349 | 1.562 | -2.081 |
| H25 | -0.607 | 2.261 | -0.844 |

Bonds of each atom but hydrogen, with their lengths:
C1: C2 1.334, H12 1.082, H13 1.083
C2: C1 1.334, C3 1.499, C4 1.518
C3: C2 1.499, H14 1.091, H15 1.091, H16 1.087
C4: C2 1.518, C5 1.503, C11 1.502, H17 1.095
C5: C4 1.503, C6 1.332, H18 1.082
C6: C5 1.332, C7 1.499, H19 1.084
C7: C6 1.499, O8 1.431, C10 1.498, H20 1.093
O8: C7 1.431, C9 1.413
C9: O8 1.413, H21 1.086, H22 1.094, H23 1.092
C10: C7 1.498, C11 1.333, H24 1.083
C11: C4 1.502, C10 1.333, H25 1.085